# Proton affinities, calculated (isolated molecules, 298.15 K, from a machine-learned potential, ±1.9 kJ/mol)

## CSCC(=O)NCC=O

ion formed,atom,proton affinity (kJ/mol)
CSCC(=[OH+])NCC=O,O,896.0
C[SH+]CC(=O)NCC=O,S,856.8

## COP(OC)OCS

ion formed,atom,proton affinity (kJ/mol)
CO[PH+](OC)OCS,P,928.3
COP(OCS)[OH+]C,O,832.0
COP(OC)[OH+]CS,O,823.8
COP(OC)OC[SH2+],S,794.5

## [O-][O+]=CF

ion formed,atom,proton affinity (kJ/mol)
[O-][OH+2]=CF,O,512.0

## ClCc1ccon1

ion formed,atom,proton affinity (kJ/mol)
ClCc1cco[nH+]1,N,852.4

## Sc1nnon1

ion formed,atom,proton affinity (kJ/mol)
Sc1non[nH+]1,N,742.5
Sc1nno[nH+]1,N,742.1
Sc1n[nH+]on1,N,702.9
[SH2+]c1nnon1,S,655.9

## CC(C)(C)C(=O)C(=O)S

ion formed,atom,proton affinity (kJ/mol)
CC(C)(C)C(=O)C(=[OH+])S,O,785.6
CC(C)(C)C(=[OH+])C(=O)S,O,775.8
CC(C)(C)C(=O)C(=O)[SH2+],S,758.0

## CC(C)CCC(C)C=O

ion formed,atom,proton affinity (kJ/mol)
CC(C)CCC(C)C=[OH+],O,809.2